A distorted molecule, calculated positions (Å) and forces (eV/Å, ±0.009). Atoms in the order of the SMILES, hydrogens last

O=C(/C=C(\O)S)CBr

Energy above the relaxed shape: 0.170 eV

| atom | x (Å) | y (Å) | z (Å) | Fx (eV/Å) | Fy (eV/Å) | Fz (eV/Å) |
| --- | --- | --- | --- | --- | --- | --- |
| O1 | -1.527 | -0.795 | 0.285 | -0.596 | -0.917 | 1.235 |
| C2 | -0.812 | -0.052 | -0.362 | 0.182 | 0.583 | -1.195 |
| C3 | 0.569 | 0.202 | -0.092 | -0.288 | -0.297 | 0.844 |
| C4 | 1.138 | -0.343 | 1.014 | -0.419 | -1.796 | 1.101 |
| O5 | 0.475 | -1.213 | 1.842 | 0.036 | 1.378 | -1.225 |
| S6 | 2.830 | -0.137 | 1.418 | -0.197 | 0.091 | 0.002 |
| C7 | -1.444 | 0.554 | -1.584 | 1.296 | 0.435 | -1.537 |
| Br8 | -1.287 | 2.510 | -1.575 | -0.035 | -0.246 | 0.047 |
| H9 | 1.133 | 0.838 | -0.711 | 0.470 | 0.667 | -0.601 |
| H10 | -0.471 | -1.230 | 1.470 | 0.719 | -0.072 | 0.218 |
| H11 | 2.787 | -0.909 | 2.515 | -0.109 | 0.072 | -0.147 |
| H12 | -0.911 | 0.238 | -2.531 | -0.576 | 0.268 | 1.131 |
| H13 | -2.485 | 0.325 | -1.652 | -0.484 | -0.167 | 0.127 |